# Geometry, calculated (isolated molecules, Å, at the energy minimum)

## C=C[C@H](S/C=C/c1ccc(OC)cc1)C(N)=O, C13H15NO2S

32
C=C[C@H](S/C=C/c1ccc(OC)cc1)C(N)=O C13H15NO2S
C -2.8260 0.3957 -0.1480
C -2.9003 2.6624 -0.9386
H 2.6962 -1.4831 2.0471
O 4.2977 -0.2103 0.6478
H -3.3494 -0.4841 0.2038
H 3.1061 -2.2558 -1.4168
C -0.7899 1.5217 -0.7060
H 1.2763 -0.2838 -0.2726
C -4.9212 3.8475 -1.2371
S 1.3118 -2.6136 0.4278
C -1.5050 2.6516 -1.0427
H -4.6393 1.5057 -0.3990
H -5.2169 4.8345 -1.5756
H 3.9119 -3.9741 0.6911
C 3.7095 -1.1817 0.2181
C 4.0773 -3.5769 2.7465
C 0.5958 -1.0558 0.0672
H -1.0071 3.5440 -1.3938
H -5.3576 3.0911 -1.8914
H 3.8491 -2.9146 3.5703
C -1.4377 0.3633 -0.2473
C -3.5646 1.5275 -0.4893
C 2.8912 -2.0740 1.1549
H 0.2871 1.5422 -0.7983
H 4.2679 -1.0034 -1.7225
H -1.3507 -1.6703 0.4927
C 3.6723 -3.3040 1.5087
H -5.2737 3.6919 -0.2163
H 4.6500 -4.4669 2.9610
O -3.5084 3.8207 -1.3007
N 3.7754 -1.5898 -1.0737
C -0.7280 -0.8578 0.1329

Rotational constants (GHz): 1.183, 0.140, 0.131

## C=C[C@H](S/C=C\c1ccc(OC)cc1)C(N)=O, C13H15NO2S

32
C=C[C@H](S/C=C\c1ccc(OC)cc1)C(N)=O C13H15NO2S
C -2.4934 1.9361 -1.8185
H 5.1028 -2.6896 0.0234
C 1.5809 -0.3400 0.5985
H -0.3333 3.1075 0.4992
H -0.2676 -0.5989 -1.6474
H -3.5829 4.2743 -2.5554
H -2.3683 3.7672 -0.6821
H 1.4378 -3.9503 1.0569
N 0.2136 -2.2579 2.9648
C -0.7339 0.3426 -1.3979
C 1.0440 0.8609 0.3266
H -4.5677 3.5408 -1.2650
C -1.8841 0.7067 -2.0735
C -1.9277 2.8044 -0.8885
H 3.8532 -3.4733 1.9444
C -0.1559 1.1902 -0.4396
C 1.8479 -2.9572 1.2720
H -0.0337 -2.0355 3.9118
H -0.3360 -1.8952 2.2070
H 1.5612 1.7087 0.7615
S 0.9771 -1.9037 0.0838
H 3.5453 -2.1054 -0.7883
C -0.7689 2.4250 -0.2193
H -2.3233 0.0567 -2.8165
O 2.2582 -2.9428 3.6382
C 3.3429 -3.0169 1.1070
C 1.4752 -2.6922 2.7432
C 4.0288 -2.5793 0.0548
O -3.6178 2.1994 -2.5325
H -5.1142 3.4660 -2.9539
H 2.4866 -0.3940 1.1887
C -4.2466 3.4456 -2.3035

Rotational constants (GHz): 1.097, 0.164, 0.159

## C=C[C@H](S/C=C\c1ccc(OC)cc1)[C@H]1CO1, C14H16O2S

33
C=C[C@H](S/C=C\c1ccc(OC)cc1)[C@H]1CO1 C14H16O2S
H 1.7848 -0.8037 3.3857
C -2.1614 -2.7448 -2.3582
C -3.2013 -0.9026 -0.8905
H -4.6936 0.5376 -0.1834
C 3.2147 0.1832 2.1458
C 3.4105 1.0123 1.0444
H -1.3271 -2.9953 -2.9993
H 0.1134 2.4487 -0.7573
H -3.6873 -1.7684 -0.4341
S -1.9487 -0.4399 0.3580
C -4.2136 0.1835 -1.0880
H -2.4100 -3.4685 -1.5920
H -1.9220 -0.5893 -2.6516
H -4.0892 0.3739 -3.1897
C -1.3098 1.0093 -0.3850
C 1.0059 1.0706 0.6452
C 2.3084 1.4489 0.3162
H 5.7930 -0.2758 1.5837
H 6.1779 -0.4165 3.3125
H 4.3994 1.3224 0.7450
H 5.6652 1.1488 2.6454
H -0.1584 -0.0180 2.1025
C 1.9188 -0.1821 2.5120
C 0.8337 0.2558 1.7746
H -2.0045 1.5095 -1.0486
O 4.2125 -0.3054 2.9284
C -4.5353 0.7161 -2.2661
O -3.2889 -2.1665 -3.0305
C -2.5156 -1.3471 -2.1503
C -0.0936 1.5473 -0.1913
C 5.5331 0.0670 2.5867
H 2.4689 2.0934 -0.5386
H -5.2802 1.4956 -2.3315

Rotational constants (GHz): 1.056, 0.159, 0.153

## C=C[C@H](S/C=C\c1ccc(OC)cc1)[C@@H]1CO1, C14H16O2S

33
C=C[C@H](S/C=C\c1ccc(OC)cc1)[C@@H]1CO1 C14H16O2S
H -2.9461 -1.3775 1.8504
H 2.4359 2.8895 -0.0175
C 3.1537 1.7811 1.6618
H 3.3728 0.7880 2.0383
C -2.7509 -1.4007 0.7895
H -2.0606 -1.3751 -3.0035
C 2.5351 1.8499 0.2994
H -0.8452 0.6781 -2.8171
H -1.4582 0.2872 0.8967
C -2.2477 -1.3813 -1.9374
H 0.9336 1.8399 -1.8465
C -1.6034 -0.4324 -1.1264
H -3.5856 -3.0621 -2.0334
C 4.5080 1.8033 -1.3454
O 3.2931 1.5453 -2.0594
H 4.6856 2.8457 -1.1121
H 3.2055 3.8508 2.0496
C 3.3902 1.1174 -0.7013
C 3.4305 2.8528 2.4015
H 3.8819 2.7570 3.3780
C -1.8861 -0.4553 0.2390
O -4.2022 -3.3163 0.4004
C -4.4683 -3.3583 1.7883
H -5.1397 -4.1968 1.9390
S 0.8713 1.1181 0.4508
H -4.9517 -2.4398 2.1260
H -3.5530 -3.5169 2.3610
C -3.1012 -2.3275 -1.4065
C 0.3427 1.1888 -1.2172
C -3.3529 -2.3469 -0.0326
H 5.3645 1.2348 -1.6820
H 3.4376 0.0407 -0.5751
C -0.6892 0.5181 -1.7564

Rotational constants (GHz): 0.938, 0.166, 0.148